**Geometry (computed, gas phase, Å, at the energy minimum)**

O=C(O)C/C=C/Cc1ccc(Cl)cc1, C11H11ClO2:

25
O=C(O)C/C=C/Cc1ccc(Cl)cc1 C11H11ClO2
O -2.4511 2.6917 -0.3001
C -1.5020 3.4296 -0.2970
O -1.5493 4.6768 0.2150
C -0.1360 3.1199 -0.8529
C -0.0257 1.7089 -1.3296
C 0.8605 0.8364 -0.8542
C 0.9475 -0.5931 -1.2946
C 0.6192 -1.5515 -0.1728
C 1.4957 -2.5739 0.1797
C 1.1918 -3.4613 1.2074
C -0.0073 -3.3166 1.8879
Cl -0.3960 -4.4126 3.1726
C -0.9004 -2.3046 1.5582
C -0.5797 -1.4268 0.5314
H -2.4495 4.8035 0.5397
H 0.0414 3.8322 -1.6625
H 0.6031 3.3399 -0.0824
H -0.7297 1.3953 -2.0919
H 1.5462 1.1450 -0.0705
H 0.2596 -0.7520 -2.1278
H 1.9521 -0.8127 -1.6607
H 2.4304 -2.6842 -0.3546
H 1.8744 -4.2526 1.4795
H -1.8287 -2.2082 2.1015
H -1.2666 -0.6290 0.2789

Rotational constants (GHz): 1.228, 0.217, 0.192

O=C(O)C/C=C/Cc1ccc([N+](=O)[O-])cc1, C11H11NO4:

27
O=C(O)C/C=C/Cc1ccc([N+](=O)[O-])cc1 C11H11NO4
O -0.3922 -2.7743 2.2010
C 0.7519 -3.1430 2.2327
O 1.2749 -3.8131 3.2785
C 1.7786 -2.9253 1.1495
C 1.1722 -2.2996 -0.0627
C 1.4821 -1.0832 -0.5051
C 0.8001 -0.4226 -1.6637
C -0.0506 0.7480 -1.2245
C 0.0285 1.9732 -1.8848
C -0.7625 3.0472 -1.4983
C -1.6342 2.8733 -0.4364
N -2.4699 4.0039 -0.0158
O -3.2227 3.8318 0.9315
O -2.3626 5.0509 -0.6381
C -1.7384 1.6700 0.2456
C -0.9389 0.6094 -0.1546
H 0.5668 -3.8987 3.9293
H 2.2321 -3.8934 0.9288
H 2.5697 -2.2996 1.5652
H 0.4061 -2.8720 -0.5739
H 2.2271 -0.4954 0.0227
H 0.1684 -1.1549 -2.1710
H 1.5343 -0.0719 -2.3908
H 0.7160 2.0907 -2.7116
H -0.7114 4.0015 -1.9979
H -2.4289 1.5800 1.0691
H -0.9963 -0.3328 0.3753

Rotational constants (GHz): 1.069, 0.205, 0.177

O=C(O)C/C=C\Cc1ccc([N+](=O)[O-])cc1, C11H11NO4:

27
O=C(O)C/C=C\Cc1ccc([N+](=O)[O-])cc1 C11H11NO4
O 0.6422 2.7328 1.4457
C 0.3532 2.2995 2.5312
O 1.1657 2.4069 3.5987
C -0.9079 1.5416 2.8551
C -0.6402 0.0629 2.7599
C -0.9488 -0.7229 1.7257
C -1.6144 -0.3148 0.4426
C -0.7036 -0.5661 -0.7349
C -0.8617 -1.7019 -1.5271
C -0.0056 -1.9554 -2.5910
C 1.0098 -1.0494 -2.8473
N 1.9183 -1.3057 -3.9707
O 1.7394 -2.3235 -4.6243
O 2.7997 -0.4868 -4.1863
C 1.1950 0.0919 -2.0805
C 0.3327 0.3264 -1.0196
H 1.9646 2.8549 3.2924
H -1.2261 1.7951 3.8646
H -1.6691 1.8603 2.1504
H -0.1254 -0.3762 3.6051
H -0.6760 -1.7704 1.7910
H -1.8915 0.7375 0.4636
H -2.5302 -0.8945 0.3123
H -1.6651 -2.3948 -1.3153
H -0.1150 -2.8281 -3.2148
H 1.9969 0.7719 -2.3199
H 0.4631 1.2091 -0.4067

Rotational constants (GHz): 1.107, 0.232, 0.200

O=C(O)C/C=C\Cc1ccco1, C9H10O3:

22
O=C(O)C/C=C\Cc1ccco1 C9H10O3
O -1.7073 1.9459 -1.1655
C -2.1386 1.3292 -0.2276
O -2.7416 1.9260 0.8206
C -2.0880 -0.1665 -0.0477
C -1.4742 -0.8540 -1.2245
C -0.3454 -1.5626 -1.1939
C 0.5040 -1.7886 0.0261
C 1.3962 -0.6268 0.3039
C 1.4550 0.6449 -0.1669
C 2.5348 1.2803 0.5331
C 3.0430 0.3462 1.3694
O 2.3619 -0.8272 1.2464
H -2.7215 2.8740 0.6395
H -3.1126 -0.5039 0.1236
H -1.5403 -0.3576 0.8748
H -1.9853 -0.7293 -2.1702
H 0.0186 -1.9843 -2.1219
H -0.1181 -1.9825 0.9034
H 1.1202 -2.6776 -0.1108
H 0.8093 1.0744 -0.9132
H 2.8819 2.2917 0.4213
H 3.8481 0.3484 2.0800

Rotational constants (GHz): 1.453, 0.605, 0.495

O=C(O)CC/C=C\B(O)O, C5H9BO4:

19
O=C(O)CC/C=C\B(O)O C5H9BO4
O 2.4097 1.1308 1.4685
C 1.5400 1.7661 0.9307
O 1.7679 2.9765 0.3784
C 0.1004 1.3582 0.7983
C -0.1514 -0.0807 1.2381
C 0.5521 -1.0691 0.3524
C 0.0517 -1.6212 -0.7656
B -1.3506 -1.3801 -1.3964
O -1.8153 -2.1413 -2.4362
O -2.1704 -0.3827 -0.9518
H 2.7028 3.1665 0.5250
H -0.4856 2.0572 1.3983
H -0.2103 1.5057 -0.2356
H -1.2240 -0.2532 1.2183
H 0.2024 -0.2051 2.2611
H 1.5636 -1.3199 0.6510
H 0.7143 -2.3104 -1.2838
H -1.2056 -2.8290 -2.7016
H -2.9917 -0.3684 -1.4491

Rotational constants (GHz): 2.813, 0.591, 0.556